Tautomeric equilibria, computed (gas phase, 298.15 K, ±3 kJ/mol)

tautomer A: tautomer B; ΔH (A to B) (kJ/mol); ΔG (A to B) (kJ/mol)
CC(=CO)C1CC1: CC(C=O)C1CC1; -27; -29
C=C(O)NC1CCCCC1C(C)(C)C: CC(=O)NC1CCCCC1C(C)(C)C; -107; -111
CC(O)=NC1CCCCC1C(C)(C)C: CC(=O)NC1CCCCC1C(C)(C)C; -52; -53